**Calculated bond lengths and angles (gas phase, atoms numbered as in the SMILES, hydrogens last)**

**NNc1ocnc1CCO**

| bond | length (Å) |
| --- | --- |
| N1-N2 | 1.430 |
| N2-C3 | 1.384 |
| C3:O4 | 1.372 |
| O4:C5 | 1.348 |
| C5:N6 | 1.288 |
| N6:C7 | 1.400 |
| C7-C8 | 1.490 |
| C8-C9 | 1.527 |
| C9-O10 | 1.411 |
| C7:C3 | 1.356 |

| angle | value (degrees) |
| --- | --- |
| N1-N2-C3 | 116.1 |
| N2-C3-O4 | 116.2 |
| N2-C3-C7 | 135.3 |
| O4-C3-C7 | 108.4 |
| C3-O4-C5 | 104.1 |
| O4-C5-N6 | 114.8 |
| C5-N6-C7 | 104.7 |
| N6-C7-C8 | 121.5 |
| N6-C7-C3 | 107.9 |
| C8-C7-C3 | 130.6 |
| C7-C8-C9 | 111.8 |
| C8-C9-O10 | 112.2 |

**CC(=O)O/C=C/CCO**

| bond | length (Å) |
| --- | --- |
| C1-C2 | 1.496 |
| C2=O3 | 1.199 |
| C2-O4 | 1.363 |
| O4-C5 | 1.382 |
| C5=C6 | 1.329 |
| C6-C7 | 1.496 |
| C7-C8 | 1.525 |
| C8-O9 | 1.415 |

| angle | value (degrees) |
| --- | --- |
| C1-C2-O3 | 126.2 |
| C1-C2-O4 | 110.1 |
| O3-C2-O4 | 123.7 |
| C2-O4-C5 | 116.9 |
| O4-C5-C6 | 119.7 |
| C5-C6-C7 | 122.6 |
| C6-C7-C8 | 111.3 |
| C7-C8-O9 | 112.1 |

**CC(=O)O/C=C\CCO**

| bond | length (Å) |
| --- | --- |
| C1-C2 | 1.496 |
| C2=O3 | 1.199 |
| C2-O4 | 1.363 |
| O4-C5 | 1.381 |
| C5=C6 | 1.331 |
| C6-C7 | 1.496 |
| C7-C8 | 1.525 |
| C8-O9 | 1.415 |

| angle | value (degrees) |
| --- | --- |
| C1-C2-O3 | 126.3 |
| C1-C2-O4 | 110.0 |
| O3-C2-O4 | 123.7 |
| C2-O4-C5 | 117.0 |
| O4-C5-C6 | 120.2 |
| C5-C6-C7 | 125.7 |
| C6-C7-C8 | 110.9 |
| C7-C8-O9 | 112.1 |

**C=C[C@@H](O/C=C/c1ccc(C)cc1)[Si](C)(C)C**

| bond | length (Å) |
| --- | --- |
| C1=C2 | 1.332 |
| C2-C3 | 1.494 |
| C3-O4 | 1.432 |
| O4-C5 | 1.357 |
| C5=C6 | 1.338 |
| C6-C7 | 1.467 |
| C7:C8 | 1.399 |
| C8:C9 | 1.388 |
| C9:C10 | 1.395 |
| C10-C11 | 1.502 |
| C10:C12 | 1.393 |
| C12:C13 | 1.389 |
| C3-Si14 | 1.908 |
| Si14-C15 | 1.864 |
| Si14-C16 | 1.868 |
| Si14-C17 | 1.861 |
| C13:C7 | 1.397 |

| angle | value (degrees) |
| --- | --- |
| C1-C2-C3 | 125.4 |
| C2-C3-O4 | 113.3 |
| C2-C3-Si14 | 111.9 |
| O4-C3-Si14 | 105.0 |
| C3-O4-C5 | 117.7 |
| O4-C5-C6 | 127.9 |
| C5-C6-C7 | 123.0 |
| C6-C7-C8 | 122.9 |
| C6-C7-C13 | 119.4 |
| C8-C7-C13 | 117.6 |
| C7-C8-C9 | 120.9 |
| C8-C9-C10 | 121.3 |
| C9-C10-C11 | 121.0 |
| C9-C10-C12 | 117.8 |